## Computed heats of reaction (isolated molecules, 298.15 K, machine-learned potential, ±3 kJ/mol)

reaction: ΔH (kJ/mol); ΔG (kJ/mol)
CC(=C=O)S(C)(=O)=O + chlorine (ClCl) -> CS(=O)(=O)C(=C=O)CCl + hydrogen chloride (Cl): -114; -111
CC(=C=O)S(C)(=O)=O + methane (C) -> ethane (CC) + CS(=O)(=O)C=C=O: 18; 16
CC(=C=O)S(C)(=O)=O + chlorine (ClCl) -> CC(=C=O)S(=O)(=O)CCl + hydrogen chloride (Cl): -98; -95
CC(=O)C1=CC(C(C)=O)C1 + hydrogen chloride (Cl) -> CC(=O)C1CC(Cl)(C(C)=O)C1: -77; -28
CC(=O)C1=CC(C(C)=O)C1 + water (O) -> CC(=O)C1CC(O)(C(C)=O)C1: -65; -12
CC(=O)C1=CC(C(C)=O)C1 + methanol (CO) -> COC(C)(O)C1=CC(C(C)=O)C1: -31; 26
CC(=O)C1=CC(C(C)=O)C1 + hydrogen ([H][H]) -> CC(=O)C1=CC(C(C)O)C1: -63; -24
CC(=O)C1=CC(C(C)=O)C1 + hydrogen bromide (Br) -> CC(=O)C1CC(C(C)=O)C1Br: -85; -38
CC(=O)C1=CC(C(C)=O)C1 + methanol (CO) -> COC(C)(O)C1C=C(C(C)=O)C1: -44; 15
CC(=O)C1=CC(C(C)=O)C1 + chlorine (ClCl) -> CC(=O)C1=CC(Cl)(C(C)=O)C1 + hydrogen chloride (Cl): -121; -117
CC(=O)C1=CC(C(C)=O)C1 + hydroxylamine (NO) -> CC(=O)C1C=C(C(C)=NO)C1 + water (O): -55; -46
NC(=O)c1nc(S)cs1 + chlorine (ClCl) -> NC(=O)c1nc(S)c(Cl)s1 + hydrogen chloride (Cl): -105; -100
NC(=O)c1nc(S)cs1 + methane (C) -> Cc1nc(S)cs1 + formamide (NC=O): 37; 25
NC(=O)c1nc(S)cs1 + water (O) -> ammonia (N) + O=C(O)c1nc(S)cs1: 21; 23
NC(=O)c1nc(S)cs1 + nitric acid (O[N+](=O)[O-]) -> NC(=O)c1nc(S)c([N+](=O)[O-])s1 + water (O): -104; -93